# Reaction enthalpies from bond strengths, computed (gas phase, 298.15 K, bond dissociation enthalpies in kcal/mol, ±0.6 kcal/mol)

O=[N+]([O-])CCc1cccc(Br)c1 + ammonia, N → Nc1cccc(CC[N+](=O)[O-])c1 + hydrogen bromide, Br
Broken: C-Br in O=[N+]([O-])CCc1cccc(Br)c1 82.1, N-H in ammonia, N 107.2
Formed: C-N in Nc1cccc(CC[N+](=O)[O-])c1 104.9, Br-H in hydrogen bromide, Br 87.2
ΔH = 189.3 - 192.1 = -2.8 kcal/mol